## Geometry and vibrations (computed, gas phase, Å, at the energy minimum)

### CC(=O)N/C=C\C=C\C(C)C, C9H15NO

26
CC(=O)N/C=C\C=C\C(C)C C9H15NO
H -0.430 -0.099 -0.343
N 0.430 2.276 -1.354
H 2.028 0.928 1.285
H -1.314 4.210 -2.892
H -2.104 -3.267 2.448
H 0.840 -3.845 1.728
H 1.112 -1.233 2.026
C -0.608 -2.331 1.187
H 0.698 -3.590 -0.012
C 0.338 -0.125 0.425
C 1.279 0.975 0.506
H -1.033 2.545 -3.425
C -1.406 -2.431 2.486
C 0.136 -3.639 0.920
H -0.734 -2.593 3.330
H -0.280 1.598 -1.561
H 2.035 2.838 -0.182
C 0.498 3.404 -2.136
H -0.561 -4.475 0.861
H -1.969 -1.518 2.675
C 1.308 2.050 -0.298
H -0.091 3.885 -4.114
O 1.331 4.269 -1.958
C -0.554 3.499 -3.212
C 0.353 -1.184 1.248
H -1.301 -2.147 0.362

Harmonic vibrations (cm^-1): 26, 31, 43, 64, 92, 149, 175, 178, 216, 229, 268, 333, 376, 394, 456, 478, 480, 554, 607, 625, 670, 778, 855, 864, 931, 959, 961, 974, 984, 991, 1001, 1057, 1063, 1133, 1146, 1202, 1212, 1253, 1270, 1295, 1337, 1344, 1363, 1400, 1404, 1419, 1429, 1478, 1494, 1496, 1496, 1508, 1516, 1523, 1677, 1717, 1766, 3028, 3028, 3031, 3056, 3100, 3106, 3117, 3118, 3119, 3125, 3134, 3159, 3187, 3236, 3662
Zero-point energy: 592 kJ/mol
Entropy at 298.15 K (vibrations below 60 cm^-1 counted as 60): 484.4 J/(mol K)
Rotational constants (GHz): 2.843, 0.327, 0.313

### COC(=O)C/C(=N/CC(C)=O)OC, C8H13NO4

26
COC(=O)C/C(=N/CC(C)=O)OC C8H13NO4
O 1.184 -1.233 0.302
O -3.960 0.117 0.986
H -1.373 0.171 2.750
H 1.369 0.955 -1.829
O -1.195 0.222 -1.257
H -2.491 2.488 1.326
H -2.787 1.908 -0.315
H -1.109 -0.890 1.385
C 1.125 0.933 -0.767
H 3.553 -1.408 1.412
C 1.773 -0.289 -0.160
H -0.217 -0.036 -3.078
C -1.883 -0.446 2.011
C -0.683 -0.621 -2.286
H -2.462 -1.226 2.495
C -2.242 1.706 0.607
H -1.547 -1.138 -2.690
C -0.353 0.978 -0.513
C 3.807 -1.304 0.360
O 3.105 -0.189 -0.207
C -2.800 0.405 1.176
H 4.858 -1.076 0.238
H 0.017 -1.348 -1.882
H 3.546 -2.220 -0.163
H 1.565 1.816 -0.311
N -0.800 1.723 0.411

Harmonic vibrations (cm^-1): 22, 40, 50, 71, 95, 106, 144, 150, 168, 175, 210, 224, 286, 315, 337, 358, 414, 446, 513, 527, 598, 633, 687, 750, 784, 833, 885, 920, 951, 1015, 1035, 1077, 1086, 1137, 1179, 1182, 1186, 1213, 1222, 1238, 1246, 1275, 1320, 1338, 1391, 1400, 1456, 1470, 1475, 1481, 1485, 1487, 1498, 1508, 1512, 1522, 1730, 1772, 1791, 3046, 3046, 3050, 3069, 3080, 3102, 3118, 3131, 3146, 3153, 3162, 3167, 3187
Zero-point energy: 556 kJ/mol
Entropy at 298.15 K (vibrations below 60 cm^-1 counted as 60): 514.6 J/(mol K)
Rotational constants (GHz): 1.435, 0.437, 0.407